## Bond strengths of COC(=O)CC(N)CC(=O)OC (calculated, gas phase, 298.15 K, ±2 kJ/mol)

bond: radicals formed, bond dissociation enthalpy (kJ/mol)
- C-O: [CH3] + COC(=O)CC(N)CC([O])=O, 368.7
- C-O: C[O] + COC(=O)CC(N)C[C]=O, 420.6
- C-C: CO[C]=O + [CH2]C(N)CC(=O)OC, 395.7
- C-C: [CH2]C(=O)OC + COC(=O)C[CH]N, 333.2
- C-N: COC(=O)C[CH]CC(=O)OC + [NH2], 368.3
- C-H: [CH2]OC(=O)CC(N)CC(=O)OC + [H], 415.9
- C-H: COC(=O)[CH]C(N)CC(=O)OC + [H], 396.6
- C-H: COC(=O)C[C](N)CC(=O)OC + [H], 382.8
- N-H: COC(=O)CC([NH])CC(=O)OC + [H], 423.4